Calculated tautomers (isolated molecules, 298.15 K, ±0.3 to 0.8 kcal/mol)

tautomer A: tautomer B, ΔH (A to B) (kcal/mol), ΔG (A to B) (kcal/mol)
- [N-]=[N+]=NC=CN: [N-]=[N+]=NCC=N, 3.7, 3.7
- CC(=O)C1CCN(C(C)C)CC1: CC(O)=C1CCN(C(C)C)CC1, 11.2, 11.3
- CC(=O)C1CCN(C(C)C)CC1: C=C(O)C1CCN(C(C)C)CC1, 11.2, 11.9
- CC(C)(C)C1CCC(=O)C(Cc2ccccc2)C1: CC(C)(C)C1CC=C(O)C(Cc2ccccc2)C1, 9.4, 10.0
- CC(C)(C)C1CCC(=O)C(Cc2ccccc2)C1: CC(C)(C)C1CCC(O)=C(Cc2ccccc2)C1, 9.1, 9.2
- O=C1CC([N+](=O)[O-])CCN1O: O=[N+]([O-])C1C=C(O)N(O)CC1, 19.7, 19.8
- O=C1CC([N+](=O)[O-])CCN1O: [O-][N+](O)=C1C=C(O)N(O)CC1, 24.9, 24.8
- O=C1CC([N+](=O)[O-])CCN1O: O=C1CC(=[N+]([O-])O)CCN1O, 11.6, 11.1
- C#CCC1OC1NC(C)=O: C#CCC1OC1NC(=C)O, 22.7, 23.6
- C#CCC1OC1NC(C)=O: C#CCC1OC1N=C(C)O, 7.7, 9.2
- CC(C=O)=NO: CC(=CO)N=O, 17.9, 18.5
- CC(C=O)=NO: CC(C=O)N=O, 21.6, 21.3
- COC(=O)c1cc(NC(C)=O)ccn1: COC(=O)c1cc(N=C(C)O)ccn1, 10.3, 10.8
- COC(=O)c1cc(NC(C)=O)ccn1: COC(=O)c1cc(=NC(C)=O)cc[nH]1, 13.7, 13.8
- COC(=O)c1cc(NC(C)=O)ccn1: C=C(O)Nc1ccnc(C(=O)OC)c1, 23.8, 24.4
- COC(=O)c1cc(NC(C)=O)ccn1: C=C(O)N=c1cc[nH]c(C(=O)OC)c1, 31.1, 31.9
- CCc1n[nH]nc1Cl: CCc1[nH]nnc1Cl, 3.9, 3.8
- CCc1n[nH]nc1Cl: CCc1nn[nH]c1Cl, 5.3, 5.2
- OCc1ccc2cc(O)oc2c1: O=C1Cc2ccc(CO)cc2O1, -13.1, -13.2
- CC(C)C1=CC(=O)C=CC1=O: C=C(C)c1cc(O)ccc1O, -5.2, -4.9
- CC(C)C1=CC(=O)C=CC1=O: C=C(C)C1CC(=O)C=CC1=O, 6.8, 6.9
- CC(C)C1=CC(=O)C=CC1=O: CC(C)=C1C=C(O)C=CC1=O, 5.8, 5.4
- CC(C)C1=CC(=O)C=CC1=O: C=C(C)C1C=C(O)C=CC1=O, 15.1, 14.8
- CC(=O)Oc1c[nH]c(C(=O)O)n1: C=C(O)Oc1cnc(C(=O)O)[nH]1, 28.8, 28.9
- CC(=O)Oc1c[nH]c(C(=O)O)n1: CC(=O)OC1=NC(=C(O)O)N=C1, 21.1, 21.2
- CC(=O)Oc1c[nH]c(C(=O)O)n1: CC(=O)OC1=NC(C(=O)O)N=C1, 21.7, 21.3
- CC(=O)CC(=O)C=CCC1CC1: CC(=O)CC(O)=CC=CC1CC1, 7.1, 7.5
- CC(=O)CC(=O)C=CCC1CC1: C=C(O)CC(=O)C=CCC1CC1, 10.9, 11.7
- CC(=O)CC(=O)C=CCC1CC1: C=C(O)CC(=O)CC=CC1CC1, 13.2, 14.0
- CC(=O)CC(=O)C=CCC1CC1: CC(=O)CC(=O)CC=CC1CC1, 2.5, 2.1